Computed positions (Å) and forces (kcal/mol/Å, ±0.2), one bond to hydrogen stretched or pressed. Atoms in the order of the SMILES, hydrogens last

molecule                              bond     relaxed length (Å)  length (Å)  force on H, away from its neighbour (kcal/mol/Å)  energy above the relaxed shape (kcal/mol)
C[S@](=O)C1=CCC[C@H]1c1cccs1          C10–H23  1.080               0.993       91.7                                              3.7
c1ccc(OCO[SiH2]c2ccccc2)cc1           Si8–H23  1.479               1.360       64.5                                              3.5
Nc1ccc([C@H]2N[C@@H]2c2ccc(F)cc2)cc1  C17–H30  1.082               0.995       90.0                                              3.6
C[S@](=O)[C@H](C=O)/C=C\N             C4–H13   1.098               0.967       140.5                                             8.1

C[S@](=O)C1=CCC[C@H]1c1cccs1

atom x y z Fx Fy Fz
C1 0.721 -0.945 2.397 -0.5 -0.4 0.3
S2 1.538 -1.861 1.080 0.1 -0.2 0.2
O3 2.828 -1.173 0.824 -0.1 0.0 -0.1
C4 0.458 -1.423 -0.255 0.2 0.5 0.2
C5 -0.447 -2.248 -0.785 0.0 -0.7 -0.1
C6 -1.148 -1.614 -1.955 0.0 -0.2 -0.1
C7 -0.238 -0.416 -2.286 -0.1 -0.1 0.3
C8 0.545 -0.098 -0.987 0.2 -0.2 -0.3
C9 -0.020 1.039 -0.187 -2.0 0.3 0.9
C10 0.639 2.145 0.272 -86.2 -14.1 15.2
C11 -0.192 3.015 1.032 -1.4 -0.5 0.3
C12 -1.471 2.552 1.138 0.4 0.3 0.1
S13 -1.670 1.060 0.316 0.1 -0.1 0.0
H14 0.757 0.118 2.173 0.0 0.4 -0.2
H15 -0.306 -1.293 2.486 0.2 0.0 0.1
H16 1.278 -1.163 3.306 0.0 0.1 -0.2
H17 -0.663 -3.241 -0.414 0.1 0.4 -0.2
H18 -1.251 -2.299 -2.796 -0.1 0.1 0.1
H19 -2.156 -1.301 -1.672 -0.1 0.1 0.1
H20 0.473 -0.712 -3.056 0.4 -0.2 -0.1
H21 -0.787 0.451 -2.647 -0.2 0.3 -0.2
H22 1.587 0.149 -1.192 -0.2 -0.1 0.0
H23 1.604 2.299 0.098 89.1 14.5 -16.0
H24 0.144 3.938 1.479 -0.1 -0.3 -0.2
H25 -2.306 3.007 1.645 0.0 -0.1 0.0

c1ccc(OCO[SiH2]c2ccccc2)cc1

atom x y z Fx Fy Fz
C1 -2.248 2.013 -0.816 -0.4 0.1 0.1
C2 -1.053 2.018 -1.530 0.7 0.0 -0.2
C3 0.151 1.781 -0.886 -0.1 0.0 0.5
C4 0.165 1.534 0.485 0.2 -0.1 -0.7
O5 1.406 1.305 1.025 0.2 0.1 -0.3
C6 1.475 0.995 2.392 -0.2 -0.9 0.3
O7 0.944 -0.263 2.687 -0.9 1.7 0.6
Si8 1.400 -1.625 1.866 -61.2 1.4 3.6
C9 0.708 -1.697 0.147 -1.5 0.0 0.5
C10 -0.675 -1.729 -0.075 0.1 -0.2 -0.3
C11 -1.192 -1.720 -1.364 0.1 -0.1 0.3
C12 -0.330 -1.690 -2.457 -0.7 -0.2 -0.2
C13 1.044 -1.665 -2.257 1.2 0.2 0.0
C14 1.557 -1.665 -0.963 -0.6 0.0 -0.3
C15 -1.021 1.513 1.210 -0.3 0.3 0.0
C16 -2.222 1.763 0.549 0.0 -0.3 0.4
H17 -3.187 2.196 -1.319 0.2 0.0 0.0
H18 -1.057 2.202 -2.595 -0.1 0.1 0.0
H19 1.088 1.772 -1.425 -0.2 0.0 0.1
H20 0.931 1.731 2.984 0.2 0.0 0.0
H21 2.539 1.030 2.626 -0.1 0.2 0.1
H22 0.878 -2.719 2.701 -0.8 -0.2 0.0
H23 2.757 -1.668 1.780 64.3 -2.2 -4.0
H24 -1.357 -1.746 0.767 0.3 0.1 -0.4
H25 -2.262 -1.734 -1.517 -0.2 0.1 -0.1
H26 -0.732 -1.683 -3.461 0.1 0.1 -0.1
H27 1.716 -1.640 -3.105 -0.2 -0.1 0.1
H28 2.630 -1.630 -0.818 0.3 0.1 -0.1
H29 -1.027 1.279 2.263 -0.1 -0.1 -0.1
H30 -3.144 1.746 1.113 0.1 0.0 0.0

Nc1ccc([C@H]2N[C@@H]2c2ccc(F)cc2)cc1

atom x y z Fx Fy Fz
N1 -0.076 2.821 4.798 0.1 0.3 -0.1
C2 0.126 2.181 3.575 1.0 -0.3 -1.6
C3 1.263 2.453 2.810 0.3 0.1 -0.3
C4 1.431 1.862 1.568 -0.9 -0.6 -0.1
C5 0.478 0.981 1.049 0.1 0.3 0.3
C6 0.693 0.365 -0.287 -0.2 -0.3 0.5
N7 1.731 -0.670 -0.452 0.6 -0.5 0.5
C8 0.311 -1.045 -0.554 -0.5 -0.3 0.1
C9 -0.181 -1.480 -1.885 -0.2 0.0 0.1
C10 0.571 -1.259 -3.037 0.5 0.2 -0.3
C11 0.088 -1.638 -4.284 0.1 0.0 0.3
C12 -1.155 -2.240 -4.357 -0.4 -0.4 -0.5
F13 -1.627 -2.611 -5.562 0.1 0.2 0.6
C14 -1.926 -2.481 -3.236 0.4 0.2 -0.4
C15 -1.427 -2.096 -1.997 0.2 0.3 0.0
C16 -0.657 0.721 1.814 1.8 0.7 -0.5
C17 -0.835 1.310 3.061 71.4 17.1 -45.8
H18 0.768 3.125 5.253 0.0 -0.1 0.1
H19 -0.678 2.326 5.434 -0.2 -0.1 0.4
H20 2.013 3.133 3.191 0.3 0.4 0.2
H21 2.319 2.080 0.989 0.3 0.2 0.0
H22 0.653 1.039 -1.135 0.0 0.3 -0.5
H23 2.071 -0.930 0.468 -0.1 0.2 -0.5
H24 -0.113 -1.582 0.286 0.3 0.2 -0.1
H25 1.548 -0.804 -2.944 -0.2 -0.1 0.0
H26 0.659 -1.481 -5.186 0.1 0.1 -0.2
H27 -2.888 -2.960 -3.339 -0.3 -0.2 0.1
H28 -2.015 -2.278 -1.107 -0.2 -0.2 0.2
H29 -1.418 0.055 1.432 0.0 0.1 0.1
H30 -1.656 1.116 3.589 -74.3 -17.7 47.6

C[S@](=O)[C@H](C=O)/C=C\N

atom x y z Fx Fy Fz
C1 0.798 -1.979 -1.480 -0.3 0.6 -0.3
S2 0.153 -1.497 0.123 1.3 -2.3 1.9
O3 -1.332 -1.550 -0.027 -0.4 0.5 -0.3
C4 0.533 0.290 0.033 62.0 -41.1 111.4
C5 2.009 0.580 -0.076 1.3 -2.0 2.2
O6 2.882 -0.253 -0.065 -0.1 0.9 -0.1
C7 -0.022 1.021 1.219 1.8 -0.1 2.8
C8 -1.309 1.399 1.323 0.3 0.5 0.2
N9 -2.298 1.122 0.411 -1.4 0.7 0.1
H10 0.448 -2.996 -1.641 0.0 0.0 0.0
H11 1.883 -1.941 -1.462 0.1 0.0 0.0
H12 0.381 -1.321 -2.241 0.0 -0.2 -0.1
H13 0.089 0.594 -0.770 -65.1 43.3 -116.8
H14 2.249 1.656 -0.134 0.2 0.2 -0.4
H15 0.656 1.283 2.018 -0.5 -0.3 0.2
H16 -1.602 2.007 2.170 0.1 -0.1 -0.3
H17 -3.229 1.340 0.718 0.6 -0.2 -0.2
H18 -2.226 0.203 -0.011 0.0 -0.5 -0.2